**Computed conformers (gas phase, atoms numbered as in the SMILES, hydrogens last, ±0.1 kcal/mol)**

**CCc1cnccc1OC(C)=O**

conformer	shape	energy above the lowest (kcal/mol)
1	C1-C2-C3-C4 -103°; C7-C8-O9-C10 -101°; C8-O9-C10-C11 -179°	0.00
2	C1-C2-C3-C4 -99°; C7-C8-O9-C10 65°; C8-O9-C10-C11 -179°	0.03
3	C1-C2-C3-C4 -7°; C7-C8-O9-C10 -104°; C8-O9-C10-C11 -177°	0.66
4	C1-C2-C3-C4 -102°; C7-C8-O9-C10 -93°; C8-O9-C10-C11 3°	3.82
5	C1-C2-C3-C4 -4°; C7-C8-O9-C10 -93°; C8-O9-C10-C11 5°	4.74

**CN(C)c1ccncc1C#N**

conformer	shape	energy above the lowest (kcal/mol)
1	C1-N2-C4-C5 134°	0.00
2	C1-N2-C4-C5 -115°	5.49

**CN(C)c1ccncc1Cl**

conformer	shape	energy above the lowest (kcal/mol)
1	C1-N2-C4-C5 -119°	0.00
2	C1-N2-C4-C5 -114°	4.32

**CN(C)c1ccncc1N(C)C**

conformer	shape	energy above the lowest (kcal/mol)
1	C1-N2-C4-C5 124°; C8-C9-N10-C11 -13°	0.00
2	C1-N2-C4-C5 -134°; C8-C9-N10-C11 16°	1.61
3	C1-N2-C4-C5 12°; C8-C9-N10-C11 64°	4.63

**CN(C)c1ccncc1O**

conformer	shape	energy above the lowest (kcal/mol)
1	C1-N2-C4-C5 -103°; C8-C9-O10-H20 -166°	0.00
2	C1-N2-C4-C5 -127°; C8-C9-O10-H20 -3°	2.12
3	C1-N2-C4-C5 -116°; C8-C9-O10-H20 0°	5.89
4	C1-N2-C4-C5 -113°; C8-C9-O10-H20 180°	7.10

**CN(C)c1cnccc1Br**

conformer	shape	energy above the lowest (kcal/mol)
1	C1-N2-C4-C5 20°	0.00
2	C1-N2-C4-C5 -112°	2.81